Tautomeric equilibria, computed (gas phase, 298.15 K, machine-learned potential, ±1.5 kJ/mol):

tautomer A: tautomer B, ΔH (A to B) (kJ/mol), ΔG (A to B) (kJ/mol), B at equilibrium (%)
- O=C1CSC(CO)=N1: OCc1nc(O)cs1, 8, 9, 2